## Reaction enthalpies from bond strengths, calculated (isolated molecules, 298.15 K, bond dissociation enthalpies in kcal/mol, from a machine-learned potential, ±0.5 kcal/mol)

Cc1ccncc1S + Cl -> Cc1ccnc(Cl)c1S + [H][H]: ΔH 12.4 kcal/mol
  broken: C-H in Cc1ccncc1S 106.2, Cl-H in Cl 103.0
  formed: C-Cl in Cc1ccnc(Cl)c1S 92.7, H-H in [H][H] 104.1

Cc1ccncc1[N+](=O)[O-] + BrBr -> Cc1c(Br)cncc1[N+](=O)[O-] + Br: ΔH -8.2 kcal/mol
  broken: C-H in Cc1ccncc1[N+](=O)[O-] 113.6, Br-Br in BrBr 46.0
  formed: C-Br in Cc1c(Br)cncc1[N+](=O)[O-] 80.6, H-Br in Br 87.2

Cc1cnccc1-c1ccccc1 + ClCl -> CCl + Clc1cnccc1-c1ccccc1: ΔH -18.7 kcal/mol
  broken: C-C in Cc1cnccc1-c1ccccc1 102.0, Cl-Cl in ClCl 57.8
  formed: C-Cl in CCl 83.6, C-Cl in Clc1cnccc1-c1ccccc1 94.9

Cc1cnccc1Br + Cl -> Cc1c(Br)ccnc1Cl + [H][H]: ΔH 14.6 kcal/mol
  broken: C-H in Cc1cnccc1Br 107.1, Cl-H in Cl 103.0
  formed: C-Cl in Cc1c(Br)ccnc1Cl 91.4, H-H in [H][H] 104.1

Cc1cnccc1C#N + O -> N#CO + Cc1cccnc1: ΔH 21.4 kcal/mol
  broken: C-C in Cc1cnccc1C#N 132.0, O-H in O 118.6
  formed: C-O in N#CO 117.6, C-H in Cc1cccnc1 111.6